Computed vibrations (isolated molecules, harmonic)

**COCC[C@H](O)[C@@H](O)c1ccc([N+](=O)[O-])cc1, C11H15NO5**

Vibrational wavenumbers, cm⁻¹: 28, 38, 43, 60, 70, 86, 122, 151, 165, 209, 234, 258, 276, 310, 340, 377, 419, 438, 443, 464, 486, 499, 522, 553, 564, 591, 639, 694, 709, 769, 839, 841, 855, 872, 880, 903, 948, 986, 1002, 1018, 1035, 1052, 1105, 1108, 1125, 1133, 1137, 1152, 1187, 1194, 1219, 1229, 1240, 1263, 1286, 1316, 1332, 1346, 1352, 1363, 1387, 1398, 1412, 1433, 1451, 1458, 1472, 1485, 1505, 1508, 1518, 1536, 1585, 1652, 1656, 2978, 2999, 3014, 3020, 3040, 3080, 3085, 3098, 3147, 3184, 3211, 3235, 3235, 3711, 3785
Zero-point energy: 163.2 kcal/mol
Entropy at 298.15 K (vibrations below 60 cm^-1 counted as 60): 548.2 J/(mol K)
Rotational constants (GHz): 0.987, 0.194, 0.178

**COCC[C@H](O)[C@H](O)c1cccs1, C9H14O3S**

Vibrational wavenumbers, cm⁻¹: 35, 51, 78, 84, 91, 139, 189, 218, 227, 246, 271, 335, 367, 396, 411, 462, 514, 542, 575, 596, 615, 660, 712, 720, 771, 836, 845, 873, 911, 915, 980, 993, 1058, 1085, 1095, 1104, 1118, 1137, 1162, 1187, 1190, 1218, 1236, 1246, 1275, 1291, 1304, 1312, 1378, 1390, 1398, 1420, 1430, 1452, 1472, 1483, 1491, 1500, 1514, 1532, 1578, 3000, 3006, 3006, 3026, 3041, 3063, 3066, 3111, 3145, 3203, 3224, 3253, 3737, 3790
Zero-point energy: 140.6 kcal/mol
Entropy at 298.15 K (vibrations below 60 cm^-1 counted as 60): 488.6 J/(mol K)
Rotational constants (GHz): 1.450, 0.377, 0.362

**COc1ccc([C@H](O)[C@H](C)O)cc1, C10H14O3**

Vibrational wavenumbers, cm⁻¹: 42, 60, 80, 103, 174, 180, 226, 243, 262, 275, 298, 326, 365, 418, 432, 454, 460, 482, 532, 559, 604, 647, 743, 786, 826, 847, 864, 891, 948, 953, 985, 1029, 1057, 1082, 1092, 1103, 1130, 1161, 1183, 1193, 1214, 1235, 1251, 1285, 1298, 1318, 1337, 1354, 1386, 1396, 1418, 1448, 1455, 1480, 1496, 1507, 1507, 1517, 1555, 1630, 1665, 2992, 3016, 3022, 3047, 3090, 3127, 3140, 3159, 3172, 3188, 3207, 3220, 3807, 3846
Zero-point energy: 142.8 kcal/mol
Entropy at 298.15 K (vibrations below 60 cm^-1 counted as 60): 472.8 J/(mol K)
Rotational constants (GHz): 2.065, 0.369, 0.350

**COc1ccc([C@H](O)[C@@H](C)O)cc1, C10H14O3**

Vibrational wavenumbers, cm⁻¹: 34, 56, 94, 109, 165, 181, 229, 254, 266, 276, 297, 322, 348, 406, 423, 447, 479, 508, 530, 573, 642, 656, 744, 799, 823, 830, 856, 877, 947, 958, 976, 1030, 1050, 1065, 1083, 1113, 1131, 1152, 1183, 1196, 1213, 1225, 1253, 1292, 1294, 1326, 1336, 1367, 1381, 1401, 1422, 1452, 1460, 1480, 1491, 1507, 1508, 1518, 1556, 1630, 1663, 2996, 3010, 3023, 3047, 3092, 3126, 3139, 3160, 3171, 3206, 3208, 3223, 3808, 3845
Zero-point energy: 142.9 kcal/mol
Entropy at 298.15 K (vibrations below 60 cm^-1 counted as 60): 470.6 J/(mol K)
Rotational constants (GHz): 1.685, 0.410, 0.401

**COc1ccc([C@H](O)[C@H](O)CC(=O)O)cc1, C11H14O5**

Vibrational wavenumbers, cm⁻¹: 33, 36, 45, 85, 89, 104, 150, 175, 202, 254, 264, 297, 317, 334, 365, 421, 431, 470, 482, 502, 530, 548, 580, 587, 632, 644, 684, 702, 737, 786, 831, 837, 860, 885, 924, 950, 963, 980, 1031, 1080, 1086, 1112, 1121, 1136, 1174, 1183, 1193, 1213, 1221, 1230, 1248, 1267, 1288, 1300, 1335, 1336, 1366, 1398, 1413, 1439, 1452, 1453, 1459, 1480, 1506, 1518, 1558, 1631, 1668, 1791, 3006, 3022, 3023, 3063, 3090, 3114, 3158, 3168, 3205, 3208, 3223, 3761, 3767, 3795
Zero-point energy: 153.0 kcal/mol
Entropy at 298.15 K (vibrations below 60 cm^-1 counted as 60): 522.8 J/(mol K)
Rotational constants (GHz): 0.920, 0.257, 0.229

**COc1ccc([C@H](O)[C@@H](O)CC(=O)O)cc1, C11H14O5**

Vibrational wavenumbers, cm⁻¹: 34, 35, 45, 81, 89, 106, 141, 177, 193, 248, 261, 303, 326, 337, 371, 419, 434, 458, 475, 488, 526, 542, 559, 579, 610, 644, 653, 694, 744, 782, 824, 850, 860, 895, 903, 948, 985, 1030, 1053, 1062, 1083, 1107, 1129, 1140, 1175, 1183, 1192, 1207, 1214, 1233, 1247, 1276, 1291, 1298, 1337, 1351, 1362, 1384, 1416, 1439, 1448, 1455, 1459, 1480, 1507, 1518, 1558, 1631, 1667, 1797, 2988, 3021, 3022, 3054, 3090, 3112, 3158, 3170, 3192, 3208, 3220, 3765, 3781, 3787
Zero-point energy: 152.8 kcal/mol
Entropy at 298.15 K (vibrations below 60 cm^-1 counted as 60): 524.9 J/(mol K)
Rotational constants (GHz): 0.852, 0.265, 0.223